Calculated heats of reaction (isolated molecules, 298.15 K, ±0.03 eV)

reaction: ΔH (eV) | Gibbs energy of reaction (eV)
- Cc1cc(C(=O)O)co1 + nitric acid (O[N+](=O)[O-]) -> Cc1occ(C(=O)O)c1[N+](=O)[O-] + water (O): -1.016 | -0.926
- Cc1cc(C(=O)O)co1 + chlorine (ClCl) -> O=C(O)c1coc(CCl)c1 + hydrogen chloride (Cl): -1.084 | -1.063
- Cc1cc(C(=O)O)co1 + nitric acid (O[N+](=O)[O-]) -> Cc1cc(C(=O)O)c([N+](=O)[O-])o1 + water (O): -0.937 | -0.853
- Cc1cc(C(=O)O)co1 + methanol (CO) -> COC(=O)c1coc(C)c1 + water (O): -0.207 | -0.160
- Cc1cc(C(=O)O)co1 + chlorine (ClCl) -> Cc1cc(C(=O)O)c(Cl)o1 + hydrogen chloride (Cl): -1.086 | -1.064
- Cc1cc(C(=O)O)co1 + methane (C) -> Cc1coc(C)c1 + formic acid (O=CO): 0.452 | 0.357
- Cc1cc(C(=O)O)co1 + methylamine (CN) -> CNC(=O)c1coc(C)c1 + water (O): -0.235 | -0.226
- Cc1cc(C(=O)O)co1 -> 2-methylfuran (Cc1ccco1) + carbon dioxide (O=C=O): -0.156 | -0.612
- Cc1cc(F)ns1 + nitric acid (O[N+](=O)[O-]) -> Cc1snc(F)c1[N+](=O)[O-] + water (O): -0.992 | -0.904
- Cc1cc(F)ns1 + chlorine (ClCl) -> Fc1cc(CCl)sn1 + hydrogen chloride (Cl): -1.061 | -1.023
- Cc1cc(F)ns1 + chlorine (ClCl) -> Cc1snc(F)c1Cl + hydrogen chloride (Cl): -1.132 | -1.115
- Cc1cc(O)c[nH]1 + chlorine (ClCl) -> Oc1c[nH]c(CCl)c1 + hydrogen chloride (Cl): -1.195 | -1.162
- Cc1cc(O)c[nH]1 + nitric acid (O[N+](=O)[O-]) -> Cc1[nH]cc(O)c1[N+](=O)[O-] + water (O): -1.597 | -1.476
- Cc1cc(O)c[nH]1 + chlorine (ClCl) -> Cc1cc(O)c(Cl)[nH]1 + hydrogen chloride (Cl): -1.214 | -1.187
- Cc1cc(O)c[nH]1 + nitric acid (O[N+](=O)[O-]) -> Cc1cc(O)c([N+](=O)[O-])[nH]1 + water (O): -1.699 | -1.596